Electron affinities of radicals, computed (isolated molecules, 298.15 K, machine-learned potential, ±0.6 kcal/mol)

| radical | anion | electron affinity (kcal/mol) |
| --- | --- | --- |
| C#Cc1ccc(P(C)[CH]C=O)cc1C | C#Cc1ccc(P(C)[CH-]C=O)cc1C | 55.9 |
| [C]#Cc1ccc(P(C)CC=O)cc1C | [C-]#Cc1ccc(P(C)CC=O)cc1C | 79.5 |